**Isomers (computed, gas phase, 298.15 K)**

**C7H10O3 (±0.8 kJ/mol)**

isomer	relative enthalpy (kJ/mol)
CCC(=O)/C=C/[C@@H](O)C=O	1
CCC(=O)/C=C\[C@@H](O)C=O	0

**C14H19PS (±1.1 kJ/mol)**

isomer	relative enthalpy (kJ/mol)
C=C[C@@H](S/C=C\P(C)C)c1ccc(C)cc1	5
C=C[C@@H](S/C=C/P(C)C)c1ccc(C)cc1	0

**C11H12O2 (±1 kJ/mol)**

isomer	relative enthalpy (kJ/mol)
CCOC(=O)/C=C\c1ccccc1	22
CCOC(=O)/C=C/c1ccccc1	0

**C12H9ClS (±1 kJ/mol)**

isomer	relative enthalpy (kJ/mol)
Clc1ccc(/C=C\c2cccs2)cc1	15
Clc1ccc(/C=C/c2cccs2)cc1	0

**C6H9F3N2O2 (±2 kJ/mol)**

isomer	relative enthalpy (kJ/mol)
O=[N+]([O-])[C@@H]1CCC[C@@H](C(F)(F)F)N1	291
CC(=O)NCOC(=N)CC(F)(F)F	34
CC(=O)NCN(C=O)CC(F)(F)F	2
CC(=O)CNC(=O)NCC(F)(F)F	0

**C12H22O2S (±1 kJ/mol)**

isomer	relative enthalpy (kJ/mol)
CS[C@@]1([C@@H](C)CC(=O)O)CCCC[C@@H]1C	9
CS[C@@]1([C@H](C)CC(=O)O)CCCC[C@@H]1C	4
CS[C@@]1([C@@H](C)CC(=O)O)CCCC[C@H]1C	3
CS[C@@]1([C@H](C)CC(=O)O)CCCC[C@H]1C	0